## Calculated conformers (gas phase, atoms numbered as in the SMILES, hydrogens last, from a machine-learned potential, ±0.1 kcal/mol)

### CC(C)[C@@H](C)CC(N)=O

conformer: shape, ΔE (kcal/mol)
- 1: C1-C2-C4-C5 72°; C2-C4-C6-C7 64°; C4-C6-C7-N8 -139°; C6-C7-N8-H23 -173°, 0.00
- 2: C1-C2-C4-C5 -68°; C2-C4-C6-C7 167°; C4-C6-C7-N8 137°; C6-C7-N8-H23 173°, 0.02
- 3: C1-C2-C4-C5 -59°; C2-C4-C6-C7 165°; C4-C6-C7-N8 142°; C6-C7-N8-H23 3°, 0.05
- 4: C1-C2-C4-C5 64°; C2-C4-C6-C7 51°; C4-C6-C7-N8 70°; C6-C7-N8-H23 177°, 0.49
- 5: C1-C2-C4-C5 166°; C2-C4-C6-C7 173°; C4-C6-C7-N8 -73°; C6-C7-N8-H23 -176°, 0.87

### CC(C)[C@@]1(/C=N/O)[C@@H](C)[C@@H](C)[C@@H]2CCCC[C@]21F

- 1: C1-C2-C4-C5 173°; C2-C4-C5-N6 89°; C5-N6-O7-H27 -178°; C10 on C12 equatorial; F18 on C17 axial; C4 on C17 equatorial, 0.00
- 2: C1-C2-C4-C5 53°; C2-C4-C5-N6 38°; C5-N6-O7-H27 179°; C10 on C12 equatorial; F18 on C17 axial; C4 on C17 equatorial, 0.45
- 3: C1-C2-C4-C5 -56°; C2-C4-C5-N6 119°; C5-N6-O7-H27 -178°; C10 on C12 equatorial; F18 on C17 axial; C4 on C17 equatorial, 0.94
- 4: C1-C2-C4-C5 176°; C2-C4-C5-N6 -33°; C5-N6-O7-H27 -179°; C10 on C12 equatorial; F18 on C17 axial; C4 on C17 equatorial, 1.59